Distorted molecules: computed positions (Å) and forces (eV/Å, ±0.009); atoms in the order of the SMILES, hydrogens last

C[Si](C)(C)COC(=O)CCN

Energy above the relaxed shape: 0.38 eV

atom	x (Å)	y (Å)	z (Å)	Fx (eV/Å)	Fy (eV/Å)	Fz (eV/Å)
C1	-1.43	2.32	-1.27	0.16	-0.58	-2.19
Si2	-1.51	1.26	0.24	1.01	-0.01	0.08
C3	0.10	1.49	1.21	-0.59	-1.50	-0.03
C4	-3.00	1.68	1.24	0.38	-0.70	2.02
C5	-1.64	-0.54	-0.25	-0.83	0.66	-3.23
O6	-0.50	-0.99	-1.07	-0.40	0.28	0.79
C7	0.48	-1.58	-0.36	-0.09	0.04	-1.35
O8	0.44	-1.81	0.81	-0.14	-0.11	1.18
C9	1.62	-1.93	-1.27	1.36	0.93	0.52
C10	2.87	-2.30	-0.45	0.07	-0.51	-0.55
N11	3.28	-1.16	0.39	1.31	-0.66	-0.84
H12	-2.35	2.22	-1.90	0.63	0.12	0.64
H13	-0.59	1.98	-1.98	-0.96	0.49	1.12
H14	-1.29	3.37	-1.05	0.08	0.11	0.06
H15	0.07	0.82	2.09	0.05	0.23	-0.20
H16	0.18	2.48	1.56	0.22	1.20	0.39
H17	0.99	1.22	0.64	-0.15	0.09	-0.08
H18	-3.02	1.06	2.19	0.04	0.52	-1.09
H19	-2.95	2.70	1.60	-0.05	0.34	-0.10
H20	-3.94	1.53	0.75	-0.58	-0.06	-0.46
H21	-1.80	-1.19	0.53	-0.12	-1.35	1.70
H22	-2.51	-0.67	-0.96	0.87	0.24	0.81
H23	1.86	-1.04	-1.86	-0.17	-0.29	0.09
H24	1.34	-2.71	-1.94	-0.25	-0.52	-0.34
H25	2.65	-3.23	0.12	0.15	0.52	-0.10
H26	3.70	-2.54	-1.16	-0.72	0.30	0.64
H27	2.68	-1.04	1.16	-0.79	-0.02	0.75
H28	4.21	-1.37	0.77	-0.49	0.25	-0.21

C[C@@H]1C[C@@H]1C#N

Energy above the relaxed shape: 0.36 eV

atom	x (Å)	y (Å)	z (Å)	Fx (eV/Å)	Fy (eV/Å)	Fz (eV/Å)
C1	-0.11	-0.98	1.18	-1.61	-0.61	-1.52
C2	0.70	-0.11	0.31	0.52	0.94	-1.38
C3	0.29	1.29	0.05	0.91	1.09	-0.64
C4	0.21	0.34	-1.14	-2.21	-0.98	3.65
C5	-1.11	-0.16	-1.45	-3.45	-0.91	-1.98
N6	-2.20	-0.52	-1.81	3.82	1.18	1.48
H7	0.18	-0.90	2.19	0.22	0.27	1.21
H8	0.00	-2.03	0.89	0.05	0.03	0.03
H9	-1.19	-0.74	1.04	0.83	-0.16	0.40
H10	1.77	-0.28	0.30	0.17	-0.06	0.10
H11	1.04	2.10	-0.08	-0.46	-0.81	0.28
H12	-0.63	1.65	0.47	-0.26	-0.12	0.02
H13	0.89	0.39	-1.90	1.48	0.13	-1.66